Computed geometry and vibrations of N#Cn1cnnn1, C2HN5 (gas phase, Å, at the energy minimum)

Frequencies (harmonic, cm-1): 142, 178, 470, 527, 610, 636, 709, 874, 940, 982, 1082, 1172, 1204, 1346, 1429, 1513, 2322, 3296
Zero-point energy: 27.8 kcal/mol
Entropy at 298.15 K (vibrations below 60 cm^-1 counted as 60): 310.6 J/(mol K)
Rotational constants (GHz): 10.249, 2.165, 1.787

8
C2HN5
N 2.419 -0.989 -1.019
C 1.471 -0.486 -0.587
N 0.351 0.070 -0.084
C -0.880 -0.470 0.099
N -1.657 0.431 0.624
N -0.881 1.555 0.769
N 0.310 1.369 0.358
H -1.133 -1.481 -0.162